**Computed conformers of C=C[C@H](CO)C[C@@H](C=C)C1CCC1 (gas phase, atoms numbered as in the SMILES, hydrogens last, ±0.1 kcal/mol)**

| conformer | shape | relative energy (kcal/mol) |
| --- | --- | --- |
| 1 | C1-C2-C3-C4 -100°; C2-C3-C4-O5 60°; C3-C4-O5-H20 -48°; C2-C3-C6-C7 -86°; C3-C6-C7-C8 -68° | 0.00 |
| 2 | C1-C2-C3-C4 -114°; C2-C3-C4-O5 177°; C3-C4-O5-H20 -179°; C2-C3-C6-C7 -61°; C3-C6-C7-C8 176° | 0.30 |
| 3 | C1-C2-C3-C4 -111°; C2-C3-C4-O5 176°; C3-C4-O5-H20 71°; C2-C3-C6-C7 -57°; C3-C6-C7-C8 177° | 0.30 |
| 4 | C1-C2-C3-C4 6°; C2-C3-C4-O5 179°; C3-C4-O5-H20 88°; C2-C3-C6-C7 71°; C3-C6-C7-C8 95° | 0.46 |
| 5 | C1-C2-C3-C4 -110°; C2-C3-C4-O5 178°; C3-C4-O5-H20 -69°; C2-C3-C6-C7 -65°; C3-C6-C7-C8 166° | 0.64 |